Calculated forces (±0.009 eV/Å), one bond to hydrogen stretched or pressed. Atoms in the order of the SMILES, hydrogens last

| molecule | bond | relaxed length (Å) | length (Å) | force on H, away from its neighbour (eV/Å) | energy above the relaxed shape (eV) |
| --- | --- | --- | --- | --- | --- |
| c1csc(-c2ccc(C3CC3)o2)c1 | C11–H22 | 1.080 | 1.187 | -2.780 | 0.165 |
| C=C/C=C(/[SiH3])C(=O)CCO | C1–H12 | 1.080 | 1.404 | -4.828 | 1.053 |
| CC(CC#N)=[N+]=[N-] | C1–H10 | 1.091 | 1.004 | 3.672 | 0.147 |